Tautomeric equilibria (computed, isolated molecules, 298.15 K, machine-learned potential, ±0.02 eV):

tautomer A	tautomer B	ΔH (A to B) (eV)	ΔG (A to B) (eV)	B at equilibrium (%)
C=CCN=CCCc1ccccc1	C=CCNC=CCc1ccccc1	0.157	0.160	<1